Reaction thermochemistry (computed, gas phase, 298.15 K, ±0.8 kcal/mol):

reaction: type; reaction enthalpy (kcal/mol); Gibbs energy of reaction (kcal/mol)
CS(=O)(=O)c1c(Cl)cccc1CO + C → CO + Cc1cccc(Cl)c1S(C)(=O)=O: exchange of groups with methane; 6.7; 4.0
CS(=O)(=O)c1c(Cl)cccc1CO + O[N+](=O)[O-] → CS(=O)(=O)c1c(Cl)ccc([N+](=O)[O-])c1CO + O: nitration of the aromatic ring with nitric acid; -22.5; -20.8
CS(=O)(=O)c1c(F)cccc1-c1ccccc1 + ClCl → CS(=O)(=O)c1c(F)cc(Cl)cc1-c1ccccc1 + Cl: chlorination of the aromatic ring; -27.9; -27.5
CS(=O)(=O)c1c(F)cccc1-c1ccccc1 + ClCl → CS(=O)(=O)c1c(F)cccc1-c1ccccc1Cl + Cl: chlorination of the aromatic ring; -30.7; -29.8
CS(=O)(=O)c1c(F)cccc1CO + O[N+](=O)[O-] → CS(=O)(=O)c1c(CO)ccc([N+](=O)[O-])c1F + O: nitration of the aromatic ring with nitric acid; -20.5; -19.1
CS(=O)(=O)c1c(F)cccc1CO + ClCl → O=S(=O)(CCl)c1c(F)cccc1CO + Cl: chlorination of a saturated carbon; -23.1; -22.4
CS(=O)(=O)c1cccc(C#N)c1C(F)(F)F + C → C#N + Cc1cccc(S(C)(=O)=O)c1C(F)(F)F: exchange of groups with methane; 4.3; 3.9
CS(=O)(=O)c1cccc(C#N)c1C(F)(F)F + ClCl → CS(=O)(=O)c1cc(Cl)cc(C#N)c1C(F)(F)F + Cl: chlorination of the aromatic ring; -27.0; -26.5
CS(=O)(=O)c1cccc(C(=O)O)c1[N+](=O)[O-] + ClCl → CS(=O)(=O)c1ccc(Cl)c(C(=O)O)c1[N+](=O)[O-] + Cl: chlorination of the aromatic ring; -24.3; -23.9
CS(=O)(=O)c1cccc(C(=O)O)c1[N+](=O)[O-] → CS(=O)(=O)c1ccccc1[N+](=O)[O-] + O=C=O: loss of carbon dioxide; -10.0; -21.1
CS(=O)(=O)c1cccc(CN)c1C#N + O[N+](=O)[O-] → CS(=O)(=O)c1cc([N+](=O)[O-])cc(CN)c1C#N + O: nitration of the aromatic ring with nitric acid; -26.6; -25.2
CS(=O)(=O)c1cccc(CN)c1C#N + C → C#N + Cc1c(CN)cccc1S(C)(=O)=O: exchange of groups with methane; 8.1; 7.7
CS(=O)(=O)c1cccc(CN)c1C=O + CN → CN=Cc1c(CN)cccc1S(C)(=O)=O + O: imine formation with methylamine; -7.2; -5.7
CS(=O)(=O)c1cccc(CN)c1C=O + O → CS(=O)(=O)c1cccc(CN)c1C(O)O: hydration of the carbonyl group; -7.8; 4.8
CS(=O)(=O)c1cccc(Cl)c1F + ClCl → CS(=O)(=O)c1cc(Cl)cc(Cl)c1F + Cl: chlorination of the aromatic ring; -27.0; -26.5
CS(=O)(=O)c1cccc(Cl)c1F + O[N+](=O)[O-] → CS(=O)(=O)c1ccc([N+](=O)[O-])c(Cl)c1F + O: nitration of the aromatic ring with nitric acid; -20.5; -19.2
CS(=O)(=O)c1cccc(O)c1CN + ClCl → CS(=O)(=O)c1cc(Cl)cc(O)c1CN + Cl: chlorination of the aromatic ring; -28.6; -28.1
CS(=O)(=O)c1cccc(O)c1CN + O[N+](=O)[O-] → CS(=O)(=O)c1ccc([N+](=O)[O-])c(O)c1CN + O: nitration of the aromatic ring with nitric acid; -27.3; -25.7
CSc1c(Br)cccc1C(C)C + ClCl → CSc1c(Br)cc(Cl)cc1C(C)C + Cl: chlorination of the aromatic ring; -29.1; -28.6
CSc1c(Br)cccc1C(C)C + C → CC + CCc1cccc(Br)c1SC: exchange of groups with methane; 2.6; 1.6
CSc1c(C#N)cccc1C(C)C + O → CSc1c(C(N)=O)cccc1C(C)C: addition of water to the C≡N bond; -16.5; -4.4
CSc1c(C#N)cccc1C(C)C + ClCl → CC(C)c1cccc(C#N)c1SCCl + Cl: chlorination of a saturated carbon; -27.9; -26.9
CSc1c(CN)cccc1C(=O)O + O[N+](=O)[O-] → CSc1c(CN)ccc([N+](=O)[O-])c1C(=O)O + O: nitration of the aromatic ring with nitric acid; -26.4; -24.8
CSc1c(CN)cccc1C(=O)O + ClCl → CSc1c(CN)ccc(Cl)c1C(=O)O + Cl: chlorination of the aromatic ring; -27.6; -27.3